Conformers of C=C(N)[C@@]1(F)CC[C@@H](N)CC1 (calculated, isolated molecules, atoms numbered as in the SMILES, hydrogens last, from a machine-learned potential, ±0.1 kcal/mol)

conformer: shape | ΔE (kcal/mol)
1: C1-C2-N3-H14 146°; C1-C2-C4-F5 -140°; C7-C8-N9-H21 67°; C2 on C4 equatorial; F5 on C4 axial; N9 on C8 axial | 0.00
2: C1-C2-N3-H14 -146°; C1-C2-C4-F5 -4°; C7-C8-N9-H21 180°; C2 on C4 equatorial; F5 on C4 axial; N9 on C8 axial | 0.05
3: C1-C2-N3-H14 17°; C1-C2-C4-F5 -124°; C7-C8-N9-H21 63°; C2 on C4 axial; F5 on C4 equatorial; N9 on C8 equatorial | 0.18
4: C1-C2-N3-H14 -134°; C1-C2-C4-F5 9°; C7-C8-N9-H21 71°; C2 on C4 equatorial; F5 on C4 axial; N9 on C8 axial | 1.71
5: C1-C2-N3-H14 146°; C1-C2-C4-F5 -138°; C7-C8-N9-H21 -54° | 3.83